**Bond dissociation enthalpy by substituent, computed (isolated molecules, 298.15 K, from a machine-learned potential, ±0.5 kcal/mol)**

substituent	molecule	product	bond dissociation enthalpy (kcal/mol)
acetyl	CC(=O)C(N)C(=O)NCN	CC(=O)[C](N)C(=O)NCN + [H]	78.4
ethyl	CCC(N)C(=O)NCN	CC[C](N)C(=O)NCN + [H]	83.7
bromo	NCNC(=O)C(N)Br	NCNC(=O)[C](N)Br + [H]	84.8
chloro	NCNC(=O)C(N)Cl	NCNC(=O)[C](N)Cl + [H]	84.2
methylsulfonyl	CS(=O)(=O)C(N)C(=O)NCN	CS(=O)(=O)[C](N)C(=O)NCN + [H]	82.4
hydroxy	NCNC(=O)C(N)O	NCNC(=O)[C](N)O + [H]	84.4
acetoxy	CC(=O)OC(N)C(=O)NCN	CC(=O)O[C](N)C(=O)NCN + [H]	92.3
tert-butyl	CC(C)(C)C(N)C(=O)NCN	CC(C)(C)[C](N)C(=O)NCN + [H]	85.9
cyano	N#CC(N)C(=O)NCN	N#C[C](N)C(=O)NCN + [H]	73.2
trifluoromethyl	NCNC(=O)C(N)C(F)(F)F	NCNC(=O)[C](N)C(F)(F)F + [H]	84.7
isopropyl	CC(C)C(N)C(=O)NCN	CC(C)[C](N)C(=O)NCN + [H]	86.3
nitro	NCNC(=O)C(N)[N+](=O)[O-]	NCNC(=O)[C](N)[N+](=O)[O-] + [H]	75.5
methoxy	COC(N)C(=O)NCN	CO[C](N)C(=O)NCN + [H]	84.5
acetamido	CC(=O)NC(N)C(=O)NCN	CC(=O)N[C](N)C(=O)NCN + [H]	82.2
methoxycarbonyl	COC(=O)C(N)C(=O)NCN	COC(=O)[C](N)C(=O)NCN + [H]	71.0
cyclopropyl	NCNC(=O)C(N)C1CC1	NCNC(=O)[C](N)C1CC1 + [H]	81.5
mercapto	NCNC(=O)C(N)S	NCNC(=O)[C](N)S + [H]	81.0
carboxy	NCNC(=O)C(N)C(=O)O	NCNC(=O)[C](N)C(=O)O + [H]	79.1
methyl	CC(N)C(=O)NCN	C[C](N)C(=O)NCN + [H]	85.0
ethynyl	C#CC(N)C(=O)NCN	C#C[C](N)C(=O)NCN + [H]	71.5
fluoromethyl	NCNC(=O)C(N)CF	NCNC(=O)[C](N)CF + [H]	87.9
phenyl	NCNC(=O)C(N)c1ccccc1	NCNC(=O)[C](N)c1ccccc1 + [H]	77.3
formyl	NCNC(=O)C(N)C=O	NCNC(=O)[C](N)C=O + [H]	76.9
carbamoyl	NCNC(=O)C(N)C(N)=O	NCNC(=O)[C](N)C(N)=O + [H]	79.4
hydroxymethyl	NCNC(=O)C(N)CO	NCNC(=O)[C](N)CO + [H]	87.4
fluoro	NCNC(=O)C(N)F	NCNC(=O)[C](N)F + [H]	88.3
dimethylamino	CN(C)C(N)C(=O)NCN	CN(C)[C](N)C(=O)NCN + [H]	83.1
H	NCNC(=O)CN	N[CH]C(=O)NCN + [H]	87.0
benzyl	NCNC(=O)C(N)Cc1ccccc1	NCNC(=O)[C](N)Cc1ccccc1 + [H]	84.6
methylthio	CSC(N)C(=O)NCN	CS[C](N)C(=O)NCN + [H]	79.6
vinyl	C=CC(N)C(=O)NCN	C=C[C](N)C(=O)NCN + [H]	75.1
aminomethyl	NCNC(=O)C(N)CN	NCNC(=O)[C](N)CN + [H]	84.2
amino	NCNC(=O)C(N)N	NCNC(=O)[C](N)N + [H]	81.6